## Calculated tautomers (gas phase, 298.15 K, machine-learned potential, ±0.6 kcal/mol)

tautomer A: tautomer B; ΔH (A to B) (kcal/mol); ΔG (A to B) (kcal/mol)
O=C1CC(c2ccc(F)cc2)C(=O)N1: O=C1CC(c2ccc(F)cc2)C(O)=N1; 15.6; 15.7
O=C1CC(c2ccc(F)cc2)C(=O)N1: O=C1CC(c2ccc(F)cc2)=C(O)N1; 18.8; 18.4
O=C1CC(c2ccc(F)cc2)C(=O)N1: Oc1cc(-c2ccc(F)cc2)c(O)[nH]1; 31.7; 30.8
O=C1CC(c2ccc(F)cc2)C(=O)N1: OC1=NC(O)=C(c2ccc(F)cc2)C1; 26.0; 26.1